Heats of reaction, computed (isolated molecules, 298.15 K, machine-learned potential, ±0.03 eV)

reaction	type	heat of reaction (eV)	Gibbs energy of reaction (eV)	log10 K
CC(=O)c1ccc2cccc(CO)c2c1 + hydrogen, [H][H] → CC(O)c1ccc2cccc(CO)c2c1	hydrogenation of the C=O bond	-0.514	-0.135	2.3